**Conformers, computed (gas phase, atoms numbered as in the SMILES, hydrogens last, ±0.1 kcal/mol)**

**C=C[C@@H](N/C=C/C(F)F)Oc1ccccc1**

| conformer | shape | relative energy (kcal/mol) |
| --- | --- | --- |
| 1 | C1-C2-C3-N4 -118°; C2-C3-N4-C5 -170°; C3-N4-C5-C6 -152°; C5-C6-C7-F8 122°; C2-C3-O10-C11 87° | 0.00 |
| 2 | C1-C2-C3-N4 10°; C2-C3-N4-C5 -98°; C3-N4-C5-C6 9°; C5-C6-C7-F8 118°; C2-C3-O10-C11 162° | 0.56 |
| 3 | C1-C2-C3-N4 28°; C2-C3-N4-C5 -174°; C3-N4-C5-C6 8°; C5-C6-C7-F8 122°; C2-C3-O10-C11 91° | 0.67 |
| 4 | C1-C2-C3-N4 -129°; C2-C3-N4-C5 59°; C3-N4-C5-C6 153°; C5-C6-C7-F8 122°; C2-C3-O10-C11 172° | 0.83 |
| 5 | C1-C2-C3-N4 -125°; C2-C3-N4-C5 -90°; C3-N4-C5-C6 -7°; C5-C6-C7-F8 0°; C2-C3-O10-C11 165° | 1.13 |

**C=C(/C=C/P(C)C)c1cccs1**

| conformer | shape | relative energy (kcal/mol) |
| --- | --- | --- |
| 1 | C1-C2-C3-C4 -170°; C3-C4-P5-C6 129°; C1-C2-C8-C9 49° | 0.00 |
| 2 | C1-C2-C3-C4 -169°; C3-C4-P5-C6 20°; C1-C2-C8-C9 49° | 0.11 |
| 3 | C1-C2-C3-C4 40°; C3-C4-P5-C6 -121°; C1-C2-C8-C9 -161° | 0.62 |
| 4 | C1-C2-C3-C4 39°; C3-C4-P5-C6 125°; C1-C2-C8-C9 -164° | 0.64 |
| 5 | C1-C2-C3-C4 -39°; C3-C4-P5-C6 20°; C1-C2-C8-C9 -27° | 1.11 |

**C=C(/C=C\P(C)C)c1cccs1**

| conformer | shape | relative energy (kcal/mol) |
| --- | --- | --- |
| 1 | C1-C2-C3-C4 53°; C3-C4-P5-C6 59°; C1-C2-C8-C9 -165° | 0.00 |
| 2 | C1-C2-C3-C4 53°; C3-C4-P5-C6 153°; C1-C2-C8-C9 -166° | 0.02 |
| 3 | C1-C2-C3-C4 51°; C3-C4-P5-C6 56°; C1-C2-C8-C9 25° | 0.66 |
| 4 | C1-C2-C3-C4 46°; C3-C4-P5-C6 150°; C1-C2-C8-C9 27° | 0.79 |
| 5 | C1-C2-C3-C4 -149°; C3-C4-P5-C6 139°; C1-C2-C8-C9 -134° | 0.91 |

**NS(=O)(=O)[C@@H]1CC[C@@H]2CCCCCC[C@@H]21**

| conformer | shape | relative energy (kcal/mol) |
| --- | --- | --- |
| 1 | H16-N1-S2-O3 -125°; N1-S2-C5-C6 170° | 0.00 |
| 2 | H16-N1-S2-O3 -1°; N1-S2-C5-C6 -56° | 0.28 |
| 3 | H16-N1-S2-O3 0°; N1-S2-C5-C6 -70° | 0.81 |
| 4 | H16-N1-S2-O3 -123°; N1-S2-C5-C6 -169° | 1.40 |
| 5 | H16-N1-S2-O3 126°; N1-S2-C5-C6 -57° | 1.50 |

**NS(=O)(=O)[C@@H]1CC[C@H]2CCCCCC[C@H]21**

| conformer | shape | relative energy (kcal/mol) |
| --- | --- | --- |
| 1 | H16-N1-S2-O3 6°; N1-S2-C5-C6 -66° | 0.00 |
| 2 | H16-N1-S2-O3 3°; N1-S2-C5-C6 56° | 0.27 |
| 3 | H16-N1-S2-O3 -1°; N1-S2-C5-C6 -60° | 2.35 |
| 4 | H16-N1-S2-O3 4°; N1-S2-C5-C6 56° | 2.65 |
| 5 | H16-N1-S2-O3 -6°; N1-S2-C5-C6 -178° | 2.67 |

**COC[C@@H](CC=O)CC(C)C**

| conformer | shape | relative energy (kcal/mol) |
| --- | --- | --- |
| 1 | C1-O2-C3-C4 180°; O2-C3-C4-C5 59°; C3-C4-C5-C6 -167°; C4-C5-C6-O7 -122°; C3-C4-C8-C9 60° | 0.00 |
| 2 | C1-O2-C3-C4 70°; O2-C3-C4-C5 53°; C3-C4-C5-C6 -142°; C4-C5-C6-O7 15°; C3-C4-C8-C9 174° | 0.25 |
| 3 | C1-O2-C3-C4 179°; O2-C3-C4-C5 173°; C3-C4-C5-C6 -66°; C4-C5-C6-O7 126°; C3-C4-C8-C9 174° | 0.49 |
| 4 | C1-O2-C3-C4 -178°; O2-C3-C4-C5 -62°; C3-C4-C5-C6 76°; C4-C5-C6-O7 104°; C3-C4-C8-C9 177° | 0.50 |
| 5 | C1-O2-C3-C4 177°; O2-C3-C4-C5 -63°; C3-C4-C5-C6 -65°; C4-C5-C6-O7 121°; C3-C4-C8-C9 175° | 0.57 |